Conformers, calculated (isolated molecules, atoms numbered as in the SMILES, hydrogens last, from a machine-learned potential, ±0.4 kJ/mol):

CN(C)/C(O)=C\C(=O)Cc1ccc(Cl)cc1:

conformer: shape | relative energy (kJ/mol)
1: C1-N2-C4-O5 44°; N2-C4-O5-H23 27°; C4-C6-C7-O8 13°; C6-C7-C9-C10 88°; C7-C9-C10-C11 -106° | 0.00
2: C1-N2-C4-O5 -156°; N2-C4-O5-H23 27°; C4-C6-C7-O8 11°; C6-C7-C9-C10 88°; C7-C9-C10-C11 72° | 0.03
3: C1-N2-C4-O5 41°; N2-C4-O5-H23 27°; C4-C6-C7-O8 11°; C6-C7-C9-C10 88°; C7-C9-C10-C11 -100° | 0.25
4: C1-N2-C4-O5 155°; N2-C4-O5-H23 -27°; C4-C6-C7-O8 -5°; C6-C7-C9-C10 78°; C7-C9-C10-C11 63° | 3.30
5: C1-N2-C4-O5 -40°; N2-C4-O5-H23 -27°; C4-C6-C7-O8 -5°; C6-C7-C9-C10 85°; C7-C9-C10-C11 -119° | 3.38

CN(C)CC(=O)/C=C(/N)O:

1: C1-N2-C4-C5 166°; N2-C4-C5-O6 156°; C4-C5-C7-C8 -178°; C7-C8-N9-H20 -168°; C7-C8-O10-H22 0°; hydrogen bond O10-H···O6 1.51 Å | 0.00
2: C1-N2-C4-C5 -69°; N2-C4-C5-O6 70°; C4-C5-C7-C8 179°; C7-C8-N9-H20 -12°; C7-C8-O10-H22 0°; hydrogen bond O10-H···O6 1.48 Å | 9.28
3: C1-N2-C4-C5 67°; N2-C4-C5-O6 -5°; C4-C5-C7-C8 179°; C7-C8-N9-H20 -15°; C7-C8-O10-H22 0°; hydrogen bond O10-H···O6 1.54 Å | 9.83
4: C1-N2-C4-C5 -169°; N2-C4-C5-O6 11°; C4-C5-C7-C8 -178°; C7-C8-N9-H20 -167°; C7-C8-O10-H22 0°; hydrogen bond O10-H···O6 1.54 Å | 11.51
5: C1-N2-C4-C5 -67°; N2-C4-C5-O6 -16°; C4-C5-C7-C8 178°; C7-C8-N9-H20 16°; C7-C8-O10-H22 0°; hydrogen bond O10-H···O6 1.53 Å | 11.56

CN(C)CC(=O)/C=C(\N)O:

1: C1-N2-C4-C5 71°; N2-C4-C5-O6 -152°; C4-C5-C7-C8 178°; C7-C8-N9-H20 179°; C7-C8-O10-H22 0°; hydrogen bond N9-H···O6 1.85 Å | 0.00
2: C1-N2-C4-C5 58°; N2-C4-C5-O6 68°; C4-C5-C7-C8 179°; C7-C8-N9-H20 178°; C7-C8-O10-H22 -1°; hydrogen bond N9-H···O6 1.83 Å | 10.67
3: C1-N2-C4-C5 -69°; N2-C4-C5-O6 149°; C4-C5-C7-C8 -175°; C7-C8-N9-H20 148°; C7-C8-O10-H22 162°; hydrogen bond N9-H···O6 1.84 Å | 14.87